Computed conformers (gas phase, atoms numbered as in the SMILES, hydrogens last, ±0.004 eV):

**CC(C)[C@@H]1CCS[C@@H]2OC[C@H](C(F)(F)F)CC[C@@H]2C1**

| conformer | shape | ΔE (eV) |
| --- | --- | --- |
| 1 | C1-C2-C4-C5 -160°; C10-C11-C12-F13 -69° | 0.000 |
| 2 | C1-C2-C4-C5 68°; C10-C11-C12-F13 171° | 0.008 |
| 3 | C1-C2-C4-C5 -168°; C10-C11-C12-F13 52° | 0.020 |
| 4 | C1-C2-C4-C5 58°; C10-C11-C12-F13 -68° | 0.027 |

**CC(C)[C@@H]1CCS[C@@H]2OC[C@H](C(F)(F)F)CC[C@H]2C1**

| conformer | shape | ΔE (eV) |
| --- | --- | --- |
| 1 | C1-C2-C4-C5 67°; C10-C11-C12-F13 179° | 0.000 |
| 2 | C1-C2-C4-C5 -68°; C10-C11-C12-F13 179° | 0.015 |
| 3 | C1-C2-C4-C5 -74°; C10-C11-C12-F13 52° | 0.017 |
| 4 | C1-C2-C4-C5 -167°; C10-C11-C12-F13 59° | 0.046 |
| 5 | C1-C2-C4-C5 -161°; C10-C11-C12-F13 -66° | 0.090 |

**COCC(=O)/C=C/C(C)C**

| conformer | shape | ΔE (eV) |
| --- | --- | --- |
| 1 | C1-O2-C3-C4 72°; O2-C3-C4-O5 -152°; C3-C4-C6-C7 -178°; C6-C7-C8-C9 120° | 0.000 |
| 2 | C1-O2-C3-C4 179°; O2-C3-C4-O5 -180°; C3-C4-C6-C7 180°; C6-C7-C8-C9 -118° | 0.002 |
| 3 | C1-O2-C3-C4 -72°; O2-C3-C4-O5 152°; C3-C4-C6-C7 177°; C6-C7-C8-C9 -4° | 0.004 |
| 4 | C1-O2-C3-C4 180°; O2-C3-C4-O5 179°; C3-C4-C6-C7 178°; C6-C7-C8-C9 -4° | 0.006 |
| 5 | C1-O2-C3-C4 66°; O2-C3-C4-O5 -133°; C3-C4-C6-C7 5°; C6-C7-C8-C9 119° | 0.008 |

**COCC(=O)/C=C\C(C)C**

| conformer | shape | ΔE (eV) |
| --- | --- | --- |
| 1 | C1-O2-C3-C4 -72°; O2-C3-C4-O5 153°; C3-C4-C6-C7 162°; C6-C7-C8-C9 96° | 0.000 |
| 2 | C1-O2-C3-C4 178°; O2-C3-C4-O5 -179°; C3-C4-C6-C7 -163°; C6-C7-C8-C9 145° | 0.007 |
| 3 | C1-O2-C3-C4 -75°; O2-C3-C4-O5 2°; C3-C4-C6-C7 166°; C6-C7-C8-C9 -146° | 0.027 |
| 4 | C1-O2-C3-C4 74°; O2-C3-C4-O5 0°; C3-C4-C6-C7 167°; C6-C7-C8-C9 94° | 0.027 |
| 5 | C1-O2-C3-C4 -69°; O2-C3-C4-O5 141°; C3-C4-C6-C7 -26°; C6-C7-C8-C9 119° | 0.076 |

**C1CC[C@@H]2[C@@H](C1)CC[C@@H]1CCC[C@H]12**

| conformer | shape | ΔE (eV) |
| --- | --- | --- |
| 1 | C13 on C4 equatorial; C7 on C5 equatorial; C3 on C4 equatorial; C6 on C5 equatorial; C10 on C9 equatorial; C12 on C13 equatorial | 0.000 |
| 2 | differs in other angles | 0.269 |

**C1CC[C@@H]2[C@@H](C1)CC[C@H]1CCC[C@@H]12**

| conformer | shape | ΔE (eV) |
| --- | --- | --- |
| 1 | differs in other angles | 0.000 |
| 2 | differs in other angles | 0.209 |